**Conformers, computed (gas phase, atoms numbered as in the SMILES, hydrogens last, ±0.4 kJ/mol)**

**CC(C)[C@H]1C[C@@H](N(C)C)CCC1=O**

conformer	shape	energy above the lowest (kJ/mol)
1	C1-C2-C4-C5 72°; C5-C6-N7-C8 -73°	0.00
2	C1-C2-C4-C5 -53°; C5-C6-N7-C8 -163°	0.39
3	C1-C2-C4-C5 45°; C5-C6-N7-C8 72°	0.73
4	C1-C2-C4-C5 171°; C5-C6-N7-C8 -73°	3.53
5	C1-C2-C4-C5 -63°; C5-C6-N7-C8 71°	3.92

**COC[C@H](O)/C=C/OC(F)(F)F**

conformer	shape	energy above the lowest (kJ/mol)
1	C1-O2-C3-C4 175°; O2-C3-C4-O5 -59°; C3-C4-O5-H19 46°; C3-C4-C6-C7 118°; C6-C7-O8-C9 -179°; hydrogen bond O5-H···O2 2.24 Å	0.00
2	C1-O2-C3-C4 176°; O2-C3-C4-O5 -56°; C3-C4-O5-H19 43°; C3-C4-C6-C7 -117°; C6-C7-O8-C9 176°; hydrogen bond O5-H···O2 2.19 Å	3.27
3	C1-O2-C3-C4 -177°; O2-C3-C4-O5 59°; C3-C4-O5-H19 -46°; C3-C4-C6-C7 -124°; C6-C7-O8-C9 179°; hydrogen bond O5-H···O2 2.24 Å	6.31
4	C1-O2-C3-C4 -175°; O2-C3-C4-O5 59°; C3-C4-O5-H19 -46°; C3-C4-C6-C7 -123°; C6-C7-O8-C9 164°; hydrogen bond O5-H···O2 2.25 Å	6.55
5	C1-O2-C3-C4 -173°; O2-C3-C4-O5 60°; C3-C4-O5-H19 -56°; C3-C4-C6-C7 6°; C6-C7-O8-C9 -173°	7.82

**COC[C@H](O)/C=C\OC(F)(F)F**

conformer	shape	energy above the lowest (kJ/mol)
1	C1-O2-C3-C4 175°; O2-C3-C4-O5 -58°; C3-C4-O5-H19 48°; C3-C4-C6-C7 -84°; C6-C7-O8-C9 -167°; hydrogen bond O5-H···O2 2.24 Å	0.00
2	C1-O2-C3-C4 176°; O2-C3-C4-O5 -58°; C3-C4-O5-H19 48°; C3-C4-C6-C7 -81°; C6-C7-O8-C9 165°; hydrogen bond O5-H···O2 2.24 Å	0.44
3	C1-O2-C3-C4 -79°; O2-C3-C4-O5 -52°; C3-C4-O5-H19 37°; C3-C4-C6-C7 -87°; C6-C7-O8-C9 -166°; hydrogen bond O5-H···O2 2.20 Å	3.65
4	C1-O2-C3-C4 -176°; O2-C3-C4-O5 59°; C3-C4-O5-H19 -46°; C3-C4-C6-C7 -109°; C6-C7-O8-C9 -168°; hydrogen bond O5-H···O2 2.25 Å	3.73
5	C1-O2-C3-C4 -176°; O2-C3-C4-O5 58°; C3-C4-O5-H19 -45°; C3-C4-C6-C7 -111°; C6-C7-O8-C9 168°; hydrogen bond O5-H···O2 2.23 Å	4.05